**Calculated geometry and vibrations (gas phase, Å, at the energy minimum)**

C=Cc1cc2cccc(F)c2[nH]1, C10H8FN:

20
C=Cc1cc2cccc(F)c2[nH]1 C10H8FN
C 3.613 -0.941 0.565
C 2.645 -0.298 1.228
C 1.298 -0.070 0.749
C 0.266 0.578 1.386
C -0.871 0.543 0.519
C -2.190 1.018 0.600
C -3.045 0.794 -0.462
C -2.623 0.105 -1.616
C -1.333 -0.358 -1.692
F -0.893 -1.023 -2.779
C -0.455 -0.146 -0.638
N 0.856 -0.507 -0.483
H 3.463 -1.355 -0.424
H 4.591 -1.071 1.001
H 2.847 0.097 2.215
H 0.325 1.023 2.364
H -2.530 1.549 1.477
H -4.063 1.152 -0.416
H -3.296 -0.067 -2.443
H 1.395 -1.020 -1.154

Vibrational wavenumbers, cm⁻¹: 64, 127, 147, 194, 282, 285, 297, 384, 395, 498, 543, 546, 568, 591, 596, 628, 727, 742, 757, 783, 817, 882, 888, 904, 968, 991, 1008, 1049, 1053, 1074, 1161, 1180, 1244, 1270, 1317, 1334, 1358, 1391, 1438, 1467, 1483, 1541, 1576, 1633, 1682, 1693, 3152, 3181, 3191, 3205, 3217, 3247, 3250, 3692
Zero-point energy: 405 kJ/mol
Entropy at 298.15 K (vibrations below 60 cm^-1 counted as 60): 403.7 J/(mol K)
Rotational constants (GHz): 1.942, 0.680, 0.504

O=C(Nc1cc(O)c(Br)nn1)[C@@H]1C[C@@H]2CN[C@@H]3CCCC[C@]231, C15H19BrN4O2:

41
O=C(Nc1cc(O)c(Br)nn1)[C@@H]1C[C@@H]2CN[C@@H]3CCCC[C@]231 C15H19BrN4O2
O 0.487 0.231 -2.463
C 0.985 0.043 -1.370
N 1.554 1.046 -0.618
C 1.591 2.408 -0.883
C 1.144 2.978 -2.077
C 1.256 4.347 -2.176
O 0.851 4.973 -3.286
C 1.807 5.015 -1.069
Br 1.988 6.894 -1.151
N 2.210 4.422 0.027
N 2.104 3.102 0.137
C 1.012 -1.292 -0.682
C 0.547 -2.555 -1.470
C 0.080 -3.067 -0.087
C -1.012 -3.822 0.642
N -0.959 -3.100 1.959
C -0.148 -1.837 1.860
C -0.714 -0.721 2.722
C -1.987 -0.103 2.152
C -1.796 0.248 0.682
C -1.463 -1.010 -0.116
C -0.134 -1.626 0.351
H 1.919 0.811 0.293
H 0.735 2.378 -2.872
H 1.007 5.921 -3.180
H 1.990 -1.462 -0.226
H -0.255 -2.300 -2.156
H 1.311 -3.128 -1.989
H 1.008 -3.379 0.407
H -1.990 -3.736 0.166
H -0.791 -4.877 0.790
H -1.894 -2.871 2.265
H 0.866 -2.063 2.203
H -0.878 -1.095 3.735
H 0.048 0.059 2.797
H -2.255 0.780 2.733
H -2.825 -0.800 2.241
H -2.699 0.710 0.280
H -0.992 0.984 0.582
H -2.278 -1.721 0.028
H -1.431 -0.784 -1.181

Vibrational wavenumbers, cm⁻¹: 12, 22, 45, 54, 92, 118, 132, 165, 180, 198, 212, 233, 239, 270, 297, 314, 339, 348, 369, 379, 396, 443, 465, 468, 500, 506, 538, 559, 574, 598, 609, 626, 658, 675, 679, 724, 756, 763, 782, 792, 818, 866, 874, 901, 908, 918, 945, 955, 968, 973, 998, 1010, 1016, 1037, 1060, 1071, 1091, 1100, 1115, 1134, 1146, 1158, 1170, 1183, 1190, 1195, 1197, 1203, 1206, 1240, 1257, 1263, 1279, 1308, 1310, 1314, 1324, 1342, 1361, 1375, 1381, 1386, 1394, 1409, 1413, 1446, 1458, 1477, 1485, 1494, 1499, 1508, 1510, 1536, 1536, 1605, 1636, 1756, 2994, 3011, 3016, 3024, 3029, 3044, 3053, 3057, 3072, 3080, 3083, 3094, 3098, 3106, 3160, 3253, 3550, 3600, 3723
Zero-point energy: 885 kJ/mol
Entropy at 298.15 K (vibrations below 60 cm^-1 counted as 60): 589.4 J/(mol K)
Rotational constants (GHz): 0.616, 0.090, 0.084

O=C(Nc1cc(O)c(Br)nn1)[C@@H]1C[C@@H]2CN[C@H]3CCCC[C@@]231, C15H19BrN4O2:

41
O=C(Nc1cc(O)c(Br)nn1)[C@@H]1C[C@@H]2CN[C@H]3CCCC[C@@]231 C15H19BrN4O2
O 0.469 0.141 2.248
C 0.077 -0.666 1.424
N -1.248 -0.991 1.270
C -2.353 -0.472 1.936
C -2.276 0.513 2.923
C -3.473 0.912 3.475
O -3.490 1.852 4.426
C -4.632 0.285 2.988
Br -6.302 0.787 3.714
N -4.638 -0.636 2.056
N -3.492 -1.028 1.514
C 0.973 -1.356 0.434
C 2.483 -1.336 0.715
C 2.749 -0.615 -0.625
C 3.138 0.852 -0.451
N 1.903 1.571 -0.111
C 0.854 0.911 -0.902
C 0.835 1.538 -2.298
C 0.102 0.700 -3.333
C 0.761 -0.667 -3.436
C 0.653 -1.384 -2.099
C 1.211 -0.593 -0.924
H -1.493 -1.685 0.582
H -1.334 0.932 3.233
H -4.405 2.003 4.696
H 0.588 -2.358 0.234
H 2.742 -0.738 1.589
H 2.927 -2.323 0.813
H 3.372 -1.157 -1.336
H 3.882 0.998 0.332
H 3.549 1.254 -1.378
H 1.705 1.428 0.873
H -0.116 1.083 -0.428
H 1.866 1.672 -2.634
H 0.409 2.537 -2.210
H 0.110 1.209 -4.298
H -0.947 0.576 -3.047
H 0.297 -1.272 -4.216
H 1.813 -0.542 -3.710
H -0.409 -1.576 -1.903
H 1.141 -2.362 -2.134

Vibrational wavenumbers, cm⁻¹: 15, 25, 41, 54, 97, 123, 126, 135, 158, 207, 218, 232, 239, 281, 290, 323, 342, 354, 369, 388, 413, 431, 467, 475, 500, 505, 513, 559, 581, 612, 633, 656, 678, 688, 725, 756, 766, 775, 799, 813, 843, 871, 881, 904, 912, 918, 936, 946, 974, 987, 1008, 1010, 1030, 1045, 1067, 1082, 1085, 1093, 1104, 1128, 1135, 1147, 1163, 1172, 1182, 1196, 1199, 1210, 1222, 1250, 1262, 1273, 1282, 1292, 1306, 1310, 1321, 1334, 1353, 1365, 1371, 1383, 1384, 1387, 1398, 1415, 1477, 1480, 1482, 1487, 1490, 1496, 1505, 1511, 1536, 1606, 1635, 1745, 2989, 3015, 3022, 3035, 3042, 3049, 3050, 3058, 3067, 3079, 3082, 3086, 3095, 3103, 3131, 3254, 3509, 3605, 3724
Zero-point energy: 885 kJ/mol
Entropy at 298.15 K (vibrations below 60 cm^-1 counted as 60): 589.6 J/(mol K)
Rotational constants (GHz): 0.552, 0.091, 0.086